Calculated positions (Å), a relaxed molecule. Atoms in the order of the SMILES, hydrogens last

# C#CC[C@@H](CN)[C@@H]1CO1

Triple bond: C1#C2

atom x y z
C1 2.361 -2.312 0.951
C2 1.813 -1.239 0.934
C3 1.116 0.045 0.892
C4 0.192 0.184 -0.325
C5 -0.829 -0.949 -0.415
N6 -1.584 -1.072 0.834
C7 -0.495 1.519 -0.262
C8 -0.669 2.341 -1.457
O9 0.343 2.657 -0.495
H10 2.862 -3.248 0.974
H11 0.528 0.165 1.804
H12 1.843 0.857 0.874
H13 0.808 0.163 -1.228
H14 -1.531 -0.716 -1.215
H15 -0.307 -1.870 -0.692
H16 -2.430 -1.601 0.676
H17 -1.047 -1.598 1.511
H18 -1.196 1.646 0.555
H19 -0.293 1.976 -2.405
H20 -1.484 3.050 -1.510